Calculated electron affinities of radicals (isolated molecules, 298.15 K, machine-learned potential, ±2 kJ/mol)

radical: anion | electron affinity (kJ/mol)
CC(=O)O[C](CC1CC1)C(=O)NCBr: CC(=O)O[C-](CC1CC1)C(=O)NCBr | 206.7
O=C([CH]Cl)OCF: O=C([CH-]Cl)OCF | 222.4
[CH2]C(=O)OC(CC1CC1)C(=O)NCBr: [CH2-]C(=O)OC(CC1CC1)C(=O)NCBr | 251.1